**Calculated conformers of NNc1c(F)ncnc1OCO (gas phase, atoms numbered as in the SMILES, hydrogens last, ±0.004 eV)**

conformer,shape,energy above the lowest (eV)
1,H13-N1-N2-C3 -33°; N1-N2-C3-C4 -46°; N8-C9-O10-C11 5°; C9-O10-C11-O12 -69°; O10-C11-O12-H19 74°; hydrogen bond O12-H···N8 2.20 Å,0.000
2,H13-N1-N2-C3 -34°; N1-N2-C3-C4 130°; N8-C9-O10-C11 5°; C9-O10-C11-O12 -70°; O10-C11-O12-H19 75°; hydrogen bond O12-H···N8 2.20 Å,0.010
3,H13-N1-N2-C3 -96°; N1-N2-C3-C4 -55°; N8-C9-O10-C11 -5°; C9-O10-C11-O12 69°; O10-C11-O12-H19 -74°; hydrogen bond O12-H···N8 2.19 Å,0.078
4,H13-N1-N2-C3 -34°; N1-N2-C3-C4 -46°; N8-C9-O10-C11 0°; C9-O10-C11-O12 179°; O10-C11-O12-H19 72°,0.161